## Conformers, computed (gas phase, atoms numbered as in the SMILES, hydrogens last, machine-learned potential, ±0.4 kJ/mol)

### C=Cc1ccc(O[C@]23CC[C@@H](P(C)C)[C@@H]2NCNC3)c(CC)c1

conformer	shape	energy above the lowest (kJ/mol)
1	C1-C2-C3-C4 -178°; C5-C6-O7-C8 7°; C6-O7-C8-C9 -73°; C10-C11-P12-C13 88°; C6-C20-C21-C22 -179°; O7 on C8 axial; C9 on C8 equatorial; C11 on C15 equatorial	0.0
2	C1-C2-C3-C4 8°; C5-C6-O7-C8 -3°; C6-O7-C8-C9 -67°; C10-C11-P12-C13 -50°; C6-C20-C21-C22 78°; O7 on C8 axial; C9 on C8 equatorial; C11 on C15 equatorial	0.8
3	C1-C2-C3-C4 179°; C5-C6-O7-C8 92°; C6-O7-C8-C9 -21°; C10-C11-P12-C13 -165°; C6-C20-C21-C22 106°; O7 on C8 axial; C9 on C8 equatorial; C11 on C15 equatorial	6.8
4	C1-C2-C3-C4 -7°; C5-C6-O7-C8 89°; C6-O7-C8-C9 -26°; C10-C11-P12-C13 -42°; C6-C20-C21-C22 110°; O7 on C8 axial; C9 on C8 equatorial; C11 on C15 equatorial	16.8
5	C1-C2-C3-C4 -178°; C5-C6-O7-C8 -3°; C6-O7-C8-C9 -68°; C10-C11-P12-C13 -56°; C6-C20-C21-C22 -79°	27.5

### C=Cc1ccc(P(C)C)c2nncnc12

conformer	shape	energy above the lowest (kJ/mol)
1	C1-C2-C3-C4 -19°; C5-C6-P7-C8 -115°	0.0
2	C1-C2-C3-C4 20°; C5-C6-P7-C8 -127°	3.7
3	C1-C2-C3-C4 -1°; C5-C6-P7-C8 128°	4.1